## Calculated bond dissociation enthalpy by substituent (gas phase, 298.15 K, ±0.4 kcal/mol)

| substituent | molecule | product | bond dissociation enthalpy (kcal/mol) |
| --- | --- | --- | --- |
| 4-chlorophenyl | N#CC(CBr)c1ccc(Cl)cc1 | N#C[CH]c1ccc(Cl)cc1 + [CH2]Br | 69.2 |
| methyl | CC(C#N)CBr | C[CH]C#N + [CH2]Br | 79.9 |
| aminomethyl | N#CC(CN)CBr | N#C[CH]CN + [CH2]Br | 81.4 |
| H | N#CCCBr | [CH2]C#N + [CH2]Br | 81.5 |
| difluoromethyl | N#CC(CBr)C(F)F | N#C[CH]C(F)F + [CH2]Br | 82.0 |